# Electron affinities of radicals (computed, gas phase, 298.15 K, from a machine-learned potential, ±0.5 kcal/mol)

radical	anion	electron affinity (kcal/mol)
[C]#CCc1ccccn1	[C-]#CCc1ccccn1	72.5